**Calculated bond strengths (isolated molecules, 298.15 K, ±0.5 kcal/mol)**

C[Si](C)(C)C1CCC2CCC2C1:

| bond | radicals formed | bond dissociation enthalpy (kcal/mol) |
| --- | --- | --- |
| C-Si | C[Si](C)C + [CH]1CCC2CCC2C1 | 87.3 |
| C-Si | [CH3] + C[Si](C)C1CCC2CCC2C1 | 92.8 |
| C-H | C[Si](C)(C)[C]1CCC2CCC2C1 + [H] | 94.0 |
| C-H | C[Si](C)(C)C1[CH]C2CCC2CC1 + [H] | 95.6 |
| C-H | C[Si](C)(C)C1[CH]CC2CCC2C1 + [H] | 96.4 |
| C-H | C[Si](C)(C)C1C[CH]C2CCC2C1 + [H] | 96.7 |
| C-H | C[Si](C)(C)C1CC[C]2CCC2C1 + [H] | 97.9 |
| C-H | C[Si](C)(C)C1CCC2CC[C]2C1 + [H] | 97.9 |
| C-H | C[Si](C)(C)C1CCC2[CH]CC2C1 + [H] | 100.7 |
| C-H | C[Si](C)(C)C1CCC2C[CH]C2C1 + [H] | 100.7 |
| C-H | [CH2][Si](C)(C)C1CCC2CCC2C1 + [H] | 101.2 |

C=CN1CCOC(OC(C)=O)C1:

| bond | radicals formed | bond dissociation enthalpy (kcal/mol) |
| --- | --- | --- |
| C-O | C=CN1C[CH]OCC1 + CC([O])=O | 90.9 |
| C-H | C=CN1[CH]C(OC(C)=O)OCC1 + [H] | 91.2 |
| C-H | C=CN1[CH]COC(OC(C)=O)C1 + [H] | 92.8 |
| C-C | C=CN1CCOC(O[C]=O)C1 + [CH3] | 94.3 |
| C-N | [CH]=C + CC(=O)OC1C[N]CCO1 | 96.9 |
| C-O | C=CN1CCOC([O])C1 + C[C]=O | 98.1 |
| C-H | C=CN1C[CH]OC(OC(C)=O)C1 + [H] | 98.3 |
| C-H | [CH2]C(=O)OC1CN(C=C)CCO1 + [H] | 98.6 |
| C-H | C=CN1CCO[C](OC(C)=O)C1 + [H] | 99.1 |
| C-H | C=[C]N1CCOC(OC(C)=O)C1 + [H] | 107.6 |
| C-H | [CH]=CN1CCOC(OC(C)=O)C1 + [H] | 112.4 |

O=C(O)c1cccc(C(=O)CF)c1:

| bond | radicals formed | bond dissociation enthalpy (kcal/mol) |
| --- | --- | --- |
| C-C | O=[C]c1cccc(C(=O)O)c1 + [CH2]F | 82.0 |
| C-H | O=C(O)c1cccc(C(=O)[CH]F)c1 + [H] | 90.7 |
| C-C | O=C(O)c1c[c]ccc1 + O=[C]CF | 97.4 |
| C-F | [CH2]C(=O)c1cccc(C(=O)O)c1 + [F] | 102.3 |
| C-C | O=[C]O + O=C(CF)c1c[c]ccc1 | 106.5 |
| C-O | O=[C]c1cccc(C(=O)CF)c1 + [OH] | 109.9 |
| O-H | [O]C(=O)c1cccc(C(=O)CF)c1 + [H] | 110.0 |
| C-H | O=C(CF)c1[c]ccc(C(=O)O)c1 + [H] | 112.3 |
| C-H | O=C(O)c1[c]c(C(=O)CF)ccc1 + [H] | 112.7 |
| C-H | O=C(O)c1c[c]cc(C(=O)CF)c1 + [H] | 113.3 |
| C-H | O=C(O)c1[c]ccc(C(=O)CF)c1 + [H] | 114.1 |

Brc1ccc2cc(Br)oc2c1:

| bond | radicals formed | bond dissociation enthalpy (kcal/mol) |
| --- | --- | --- |
| C-Br | [Br] + Brc1cc2cc[c]cc2o1 | 81.9 |
| C-Br | Brc1ccc2c[c]oc2c1 + [Br] | 86.1 |
| C-H | Brc1c[c]c2cc(Br)oc2c1 + [H] | 113.9 |
| C-H | Brc1[c]cc2cc(Br)oc2c1 + [H] | 114.5 |
| C-H | Brc1[c]c2oc(Br)cc2cc1 + [H] | 116.6 |
| C-H | Brc1ccc2[c]c(Br)oc2c1 + [H] | 121.5 |

C=Cc1ccc(O)cc1:

| bond | radicals formed | bond dissociation enthalpy (kcal/mol) |
| --- | --- | --- |
| O-H | C=Cc1ccc([O])cc1 + [H] | 84.1 |
| C-H | C=[C]c1ccc(O)cc1 + [H] | 103.5 |
| C-H | [CH]=Cc1ccc(O)cc1 + [H] | 110.9 |
| C-O | C=Cc1cc[c]cc1 + [OH] | 111.7 |
| C-H | C=Cc1[c]cc(O)cc1 + [H] | 112.2 |
| C-H | C=Cc1c[c]c(O)cc1 + [H] | 114.6 |
| C-C | [CH]=C + Oc1cc[c]cc1 | 116.7 |

CP(C)C(Cl)Cl:

| bond | radicals formed | bond dissociation enthalpy (kcal/mol) |
| --- | --- | --- |
| C-P | C[P]C + Cl[CH]Cl | 69.2 |
| C-P | [CH3] + C[P]C(Cl)Cl | 75.1 |
| C-Cl | CP(C)[CH]Cl + [Cl] | 75.4 |
| C-H | CP(C)[C](Cl)Cl + [H] | 91.1 |
| C-H | [CH2]P(C)C(Cl)Cl + [H] | 98.8 |